# Enthalpies of isomers (calculated, isolated molecules, 298.15 K)

## C15H22BNO6S (±4 kJ/mol)

isomer: ΔH relative to the lowest isomer listed (kJ/mol)
O=C(O[C@@H]1CC[C@@H](COB(O)O)NC1)[C@H]1COCCc2cscc21: 0
CC[C@@]1(OC)CC[C@@H](Oc2cccc(B(O)OC(=O)OC)n2)SC1: 115

## C7H11N (±0.8 kJ/mol)

C#CC/N=C/CCC: 0
C#CC/N=C\CCC: 12

## C3H4F3N5OS (±2 kJ/mol)

OCN(NC(F)(F)F)c1nnns1: 0
NN(CSc1nnon1)C(F)(F)F: 135

## C12H22N2O (±1 kJ/mol)

C1CCN[C@@]23NCCCO[C@@H]2C[C@H]3CC1: 0
C1CCN[C@@]23NCCCO[C@@H]2C[C@@H]3CC1: 19
C1CCN[C@@]23NCCCO[C@H]2C[C@H]3CC1: 34
C1CCN[C@@]23NCCCO[C@H]2C[C@@H]3CC1: 63